## Calculated conformers of CC(C)COC(=S)CO (isolated molecules, atoms numbered as in the SMILES, hydrogens last, ±0.1 kcal/mol)

conformer: shape | ΔE (kcal/mol)
1: C1-C2-C4-O5 -63°; C2-C4-O5-C6 177°; C4-O5-C6-S7 -1°; O5-C6-C8-O9 179°; C6-C8-O9-H21 1° | 0.00
2: C1-C2-C4-O5 -62°; C2-C4-O5-C6 -179°; C4-O5-C6-S7 1°; O5-C6-C8-O9 180°; C6-C8-O9-H21 1° | 0.28
3: C1-C2-C4-O5 -60°; C2-C4-O5-C6 -86°; C4-O5-C6-S7 -1°; O5-C6-C8-O9 -180°; C6-C8-O9-H21 -1° | 0.36
4: C1-C2-C4-O5 64°; C2-C4-O5-C6 -122°; C4-O5-C6-S7 -2°; O5-C6-C8-O9 179°; C6-C8-O9-H21 2° | 1.61